Calculated isomers (gas phase, 298.15 K):

C3H6BBrO2 (±0.7 kJ/mol):

isomer	enthalpy above the lowest of these (kJ/mol)
OB(O)/C=C\CBr	2
OB(O)/C=C/CBr	0

C13H11F2N (±1.1 kJ/mol):

isomer	enthalpy above the lowest of these (kJ/mol)
FC(F)c1ccc(/C=C\c2ccc[nH]2)cc1	7
FC(F)c1ccc(/C=C/c2ccc[nH]2)cc1	0

C8H13Cl (±1.7 kJ/mol):

isomer	enthalpy above the lowest of these (kJ/mol)
CC(C)C1=C[C@@H](CCl)C1	98
Cl[C@@H]1CCC[C@@H]1C1CC1	47
C=C[C@@H]1CCCC[C@H]1Cl	0

C7H6F3N3O3S (±1.1 kJ/mol):

isomer	enthalpy above the lowest of these (kJ/mol)
NS(=O)(=O)c1ccncc1/C=N\OC(F)(F)F	7
NS(=O)(=O)c1ccncc1/C=N/OC(F)(F)F	0

C20H34N2O2 (±1.4 kJ/mol):

isomer	enthalpy above the lowest of these (kJ/mol)
C[C@@H]1N[C@H]1N[C@@]12CCC[C@@H]1CC[C@@H](C(=O)[C@H]1CC[C@H](CCO)C1)C2	17
C[C@@H]1N[C@@H]1N[C@@]12CCC[C@H]1CC[C@H](C(=O)[C@H]1CC[C@@H](CCO)C1)C2	13
C[C@@H]1N[C@H]1N[C@@]12CCC[C@@H]1CC[C@@H](C(=O)[C@@H]1CC[C@@H](CCO)C1)C2	10
C[C@@H]1N[C@@H]1N[C@@]12CCC[C@H]1CC[C@H](C(=O)[C@@H]1CC[C@@H](CCO)C1)C2	0

C5H9N3O2S (±2 kJ/mol):

isomer	enthalpy above the lowest of these (kJ/mol)
CNCSCOc1conn1	234
OC[C@@H](NCS)c1cnon1	220
CS(=O)(=O)c1c[nH]c(NN)c1	102
CS(=O)(=O)c1cc(CN)n[nH]1	55
CCn1cc(S(N)(=O)=O)cn1	24
NCNS(=O)(=O)c1cc[nH]c1	14
C[S@@](=O)C[C@](N)(C#N)C(N)=O	1
N#C[C@@H]1CC[C@@H](S(N)(=O)=O)N1	0

C12H17ClN4OS (±3 kJ/mol):

isomer	enthalpy above the lowest of these (kJ/mol)
CO/N=C/[C@@]1(N[C@@H](NN)Sc2ccccc2)C[C@H]1Cl	130
Cc1c(/N=N/[C@@H]2NCC[C@@H]3CSCC[C@H]32)noc1Cl	0

C11H14OS (±1 kJ/mol):

isomer	enthalpy above the lowest of these (kJ/mol)
CS[C@@H]1CC[C@@H]1Oc1ccccc1	7
CS[C@@H]1CC[C@H]1Oc1ccccc1	0